## Calculated proton affinities (gas phase, 298.15 K, ±0.5 kcal/mol)

### CC(=O)c1ccc(B(O)O)[nH]1

ion formed                    atom  proton affinity (kcal/mol)
CC(=[OH+])c1ccc(B(O)O)[nH]1   O     214.8
CC(=O)c1ccc(B(O)[OH2+])[nH]1  O     180.3

### CC(=O)c1ccc(C(C)=O)[nH]1

ion formed                    atom  proton affinity (kcal/mol)
CC(=O)c1ccc(C(C)=[OH+])[nH]1  O     209.2

### CC(=O)c1ccc(C(C)C)[nH]1

ion formed                   atom  proton affinity (kcal/mol)
CC(=[OH+])c1ccc(C(C)C)[nH]1  O     220.3